**Proton affinities, calculated (gas phase, 298.15 K, from a machine-learned potential, ±1.9 kJ/mol)**

**CC(=O)NC=CCCl**

ion formed,atom,proton affinity (kJ/mol)
CC(=[OH+])NC=CCCl,O,883.7

**OC(S)CF**

ion formed,atom,proton affinity (kJ/mol)
OC([SH2+])CF,S,774.2
[OH2+]C(S)CF,O,759.9

**CC(=O)Nc1ccncc1C**

ion formed,atom,proton affinity (kJ/mol)
CC(=O)Nc1cc[nH+]cc1C,N,974.8
CC(=[OH+])Nc1ccncc1C,O,869.7